Calculated conformers (isolated molecules, atoms numbered as in the SMILES, hydrogens last, machine-learned potential, ±0.4 kJ/mol)

CS(=O)(=O)c1cccc2ccc(CO)cc12

conformer: shape | ΔE (kJ/mol)
- 1: C1-S2-C5-C6 106°; C11-C12-C13-O14 -54°; C12-C13-O14-H27 -60° | 0.0
- 2: C1-S2-C5-C6 107°; C11-C12-C13-O14 -45°; C12-C13-O14-H27 171° | 2.8
- 3: C1-S2-C5-C6 -111°; C11-C12-C13-O14 163°; C12-C13-O14-H27 167° | 3.0
- 4: C1-S2-C5-C6 -1°; C11-C12-C13-O14 56°; C12-C13-O14-H27 60° | 12.2

CS(=O)(=O)c1cccc2ccc(Cl)cc12

conformer: shape; ΔE (kJ/mol)
- 1: C1-S2-C5-C6 -108°; 0.0
- 2: C1-S2-C5-C6 0°; 14.9

CSc1ccc2cccc(C(C)(C)C)c2c1

conformer: shape | ΔE (kJ/mol)
- 1: C1-S2-C3-C4 179°; C9-C10-C11-C12 118° | 0.0
- 2: C1-S2-C3-C4 61°; C9-C10-C11-C12 1° | 5.1
- 3: C1-S2-C3-C4 113°; C9-C10-C11-C12 117° | 7.1
- 4: C1-S2-C3-C4 -179°; C9-C10-C11-C12 -179° | 19.5
- 5: C1-S2-C3-C4 40°; C9-C10-C11-C12 -178° | 25.0

CSc1ccc2cccc(C(C)C)c2c1

- 1: C1-S2-C3-C4 -178°; C9-C10-C11-C12 102° | 0.0
- 2: C1-S2-C3-C4 37°; C9-C10-C11-C12 102° | 5.3
- 3: C1-S2-C3-C4 -58°; C9-C10-C11-C12 101° | 5.3
- 4: C1-S2-C3-C4 122°; C9-C10-C11-C12 22° | 7.2
- 5: C1-S2-C3-C4 180°; C9-C10-C11-C12 -116° | 7.9

CSc1ccc2cccc(C(F)(F)F)c2c1

- 1: C1-S2-C3-C4 179°; C9-C10-C11-F12 120° | 0.0
- 2: C1-S2-C3-C4 58°; C9-C10-C11-F12 0° | 9.1

CSc1ccc2cccc(C(N)=O)c2c1

- 1: C1-S2-C3-C4 178°; C9-C10-C11-N12 37°; C10-C11-N12-H24 174° | 0.0
- 2: C1-S2-C3-C4 66°; C9-C10-C11-N12 41°; C10-C11-N12-H24 20° | 10.4
- 3: C1-S2-C3-C4 61°; C9-C10-C11-N12 137°; C10-C11-N12-H24 -170° | 12.7